## Calculated reaction enthalpies from bond strengths (gas phase, 298.15 K, bond dissociation enthalpies in kcal/mol, machine-learned potential, ±0.5 kcal/mol)

COC(=O)CSCO + water (O) → OCO + COC(=O)CS; broken C-S in COC(=O)CSCO 75.4, O-H in water (O) 118.6; formed C-O in OCO 98.7, S-H in COC(=O)CS 87.7; ΔH 194.0 - 186.4 = 7.6 kcal/mol

COCSCC#N + hydrogen chloride (Cl) → COCSCCl + hydrogen cyanide (C#N); broken C-C in COCSCC#N 112.0, Cl-H in hydrogen chloride (Cl) 103.0; formed C-Cl in COCSCCl 76.9, C-H in hydrogen cyanide (C#N) 126.3; ΔH 215.0 - 203.2 = 11.8 kcal/mol